**Conformers of Cn1nnc(F)c1CC(=O)c1c([N+](=O)[O-])cnc2ncsc12 (calculated, gas phase, atoms numbered as in the SMILES, hydrogens last, ±0.4 kJ/mol)**

conformer	shape	ΔE (kJ/mol)
1	C5-C7-C8-C9 98°; C7-C8-C9-O10 94°; C8-C9-C11-C12 -82°; C11-C12-N13-O14 -180°	0.00
2	C5-C7-C8-C9 -59°; C7-C8-C9-O10 167°; C8-C9-C11-C12 -59°; C11-C12-N13-O14 162°	1.92